Distorted molecules, calculated positions (Å) and forces (kcal/mol/Å, ±0.2). Atoms in the order of the SMILES, hydrogens last

## CO/C(Cc1ccncc1)=N/CC(F)(F)F

Energy above the relaxed shape: 251.3 kcal/mol

27
positions, forces
C -3.473 -0.237 0.052 170.9 124.3 -30.0
O -2.265 -0.473 -0.814 -40.0 -30.7 -1.5
C -1.198 0.350 -0.679 10.1 -179.5 -81.5
C -0.071 -0.430 -1.553 -1.2 131.8 0.8
C 1.046 -1.069 -0.810 -673.9 -249.0 75.8
C 0.591 -2.297 0.027 165.3 15.7 -3.1
C 1.599 -3.067 0.812 -126.7 47.7 -18.8
N 2.754 -2.584 0.983 175.3 85.0 -76.1
C 3.277 -1.541 0.026 -222.4 -52.1 40.4
C 2.096 -0.781 -0.850 714.6 73.9 64.3
N -1.084 1.218 0.126 -76.0 39.9 67.8
C 0.056 1.779 0.445 158.7 94.0 -16.0
C -0.143 3.242 1.140 41.0 -182.3 -43.6
F -0.780 2.920 2.334 35.9 54.0 -21.3
F -0.908 3.866 0.337 -27.3 65.9 -1.4
F 1.164 3.656 1.092 -39.1 36.9 43.1
H -4.219 -0.804 -0.016 -132.4 -111.4 -60.1
H -3.564 0.774 -0.322 -31.8 11.5 36.4
H -3.189 -0.478 1.023 23.3 23.1 47.8
H -0.531 -0.994 -2.324 -9.6 -14.2 -7.7
H 0.374 0.553 -2.025 -7.3 -45.0 3.0
H -0.343 -2.496 0.232 -114.2 -21.4 7.7
H 1.376 -3.858 1.567 -12.3 10.3 -24.7
H 4.246 -1.477 -0.240 73.2 8.7 -1.8
H 2.615 -0.095 -1.361 23.9 65.5 -50.8
H 0.831 1.245 1.092 -33.8 3.2 -12.8
H 0.806 2.001 -0.619 -44.3 -5.5 64.3

## O=CCSCC(F)(F)F

Energy above the relaxed shape: 2.9 kcal/mol

14
positions, forces
O -0.803 2.006 1.255 10.5 30.9 -16.5
C -1.176 0.933 1.602 -13.8 -38.9 28.6
C -1.486 -0.218 0.672 -12.7 4.7 -5.3
S -0.059 -1.326 0.709 -5.0 3.3 -0.8
C 1.119 -0.250 -0.096 40.3 -31.3 -1.9
C 1.095 -0.331 -1.613 34.6 -10.9 8.9
F 2.038 0.489 -2.132 -7.5 -6.7 4.9
F 1.400 -1.583 -2.026 -6.7 13.5 0.9
F -0.053 0.018 -2.133 -18.5 1.9 -8.8
H -1.249 0.686 2.693 0.1 0.3 -10.2
H -2.338 -0.820 1.023 6.7 6.6 0.4
H -1.699 0.157 -0.337 3.8 -5.0 6.1
H 1.021 0.768 0.197 -4.4 19.1 7.0
H 2.137 -0.621 0.249 -27.2 12.7 -13.4